Calculated conformers of COc1ccc(CC(=O)SCC(C)=O)cc1 (gas phase, atoms numbered as in the SMILES, hydrogens last, from a machine-learned potential, ±0.1 kcal/mol)

conformer	shape	ΔE (kcal/mol)
1	C1-O2-C3-C4 -179°; C5-C6-C7-C8 79°; C6-C7-C8-O9 -85°; C7-C8-S10-C11 -167°; C8-S10-C11-C12 94°	0.00
2	C1-O2-C3-C4 179°; C5-C6-C7-C8 -108°; C6-C7-C8-O9 -85°; C7-C8-S10-C11 -175°; C8-S10-C11-C12 -99°	0.94
3	C1-O2-C3-C4 0°; C5-C6-C7-C8 111°; C6-C7-C8-O9 89°; C7-C8-S10-C11 176°; C8-S10-C11-C12 67°	1.08
4	C1-O2-C3-C4 -1°; C5-C6-C7-C8 115°; C6-C7-C8-O9 97°; C7-C8-S10-C11 177°; C8-S10-C11-C12 -64°	1.41
5	C1-O2-C3-C4 -1°; C5-C6-C7-C8 75°; C6-C7-C8-O9 -85°; C7-C8-S10-C11 -174°; C8-S10-C11-C12 176°	2.51